**Calculated enthalpies of isomers (gas phase, 298.15 K)**

C8H15N3O2 (±1 kJ/mol)

isomer	enthalpy above the lowest of these (kJ/mol)
CC(=O)O/N=C/[C@@H]1C[C@H](N)CCN1	0.0
CC(=O)O/N=C\[C@@H]1C[C@H](N)CCN1	3.3
CC(=O)O/N=C\[C@@H]1C[C@@H](N)CCN1	7.0

C7H10O3S (±0.9 kJ/mol)

isomer	enthalpy above the lowest of these (kJ/mol)
C=C(CO/C=C/C=O)[S@@](C)=O	0.0
C=C(CO/C=C\C=O)[S@@](C)=O	7.6

C11H16O (±2 kJ/mol)

isomer	enthalpy above the lowest of these (kJ/mol)
CC[C@@H]1CC[C@@H](c2ccco2)C1	0.0
CC(C)[C@@H]1CC[C@H]1c1ccco1	61.5
C#CC[C@@H]1CC[C@H](CC(C)=O)C1	105.9
CC#C[C@H]1CC[C@H]([C@@H]2CO2)CC1	191.2
C(=C(\C1CCC1)C1CC1)/[C@@H]1CO1	286.6

C9H9NO2 (±0.9 kJ/mol)

isomer	enthalpy above the lowest of these (kJ/mol)
O=C1N[C@@H](c2ccccc2)[C@H]1O	0.0
O=C1N[C@@H](c2ccccc2)[C@@H]1O	0.1